Relaxed molecules: calculated positions (Å); atoms in the order of the SMILES, hydrogens last

CC[C@H]1NC(=O)[C@@H]1C(C)(C)C

atom x y z
C1 -2.716 1.977 -1.282
C2 -2.149 0.922 -0.344
C3 -0.639 0.856 -0.396
N4 0.052 2.047 0.123
C5 0.760 1.378 1.084
O6 1.608 1.731 1.864
C7 0.076 0.048 0.720
C8 0.999 -1.111 0.342
C9 0.166 -2.216 -0.305
C10 2.093 -0.656 -0.622
C11 1.648 -1.634 1.623
H12 -2.421 1.783 -2.314
H13 -2.354 2.969 -1.011
H14 -3.803 2.000 -1.242
H15 -2.542 -0.064 -0.604
H16 -2.453 1.131 0.684
H17 -0.302 0.590 -1.400
H18 0.166 2.978 -0.240
H19 -0.625 -0.274 1.494
H20 -0.621 -2.556 0.369
H21 -0.300 -1.872 -1.229
H22 0.797 -3.073 -0.547
H23 1.680 -0.269 -1.554
H24 2.716 0.117 -0.171
H25 2.736 -1.501 -0.874
H26 2.210 -0.844 2.119
H27 0.891 -2.002 2.318
H28 2.327 -2.457 1.394

NC(=O)[C@H]1CC[C@@H](F)C1

atom x y z
N1 1.245 -0.572 -1.843
C2 1.605 0.439 -1.008
O3 2.536 1.185 -1.250
C4 0.759 0.588 0.243
C5 -0.638 1.184 -0.088
C6 -1.625 0.391 0.773
C7 -1.015 -0.991 0.811
F8 -1.217 -1.591 -0.450
C9 0.469 -0.740 0.988
H10 1.711 -0.631 -2.729
H11 0.407 -1.105 -1.689
H12 1.317 1.265 0.884
H13 -0.674 2.253 0.103
H14 -0.868 1.031 -1.141
H15 -2.641 0.382 0.382
H16 -1.652 0.781 1.793
H17 -1.450 -1.669 1.542
H18 1.062 -1.578 0.629
H19 0.674 -0.621 2.051